Bond lengths and angles of FC(F)(F)O/C=C/C=C\C=C/Cc1ccccc1, calculated (gas phase, atoms numbered as in the SMILES, hydrogens last)

bond     length (Å)
F1-C2    1.334
C2-F3    1.316
C2-F4    1.334
C2-O5    1.347
O5-C6    1.385
C6=C7    1.333
C7-C8    1.447
C8=C9    1.350
C9-C10   1.450
C10=C11  1.345
C11-C12  1.499
C12-C13  1.513
C13:C14  1.396
C14:C15  1.389
C15:C16  1.392
C16:C17  1.389
C17:C18  1.392
C18:C13  1.393

angle        value (degrees)
F1-C2-F3     108.8
F1-C2-F4     106.8
F1-C2-O5     112.2
F3-C2-F4     108.8
F3-C2-O5     108.0
F4-C2-O5     112.2
C2-O5-C6     115.7
O5-C6-C7     119.5
C6-C7-C8     121.2
C7-C8-C9     126.1
C8-C9-C10    125.7
C9-C10-C11   125.5
C10-C11-C12  126.7
C11-C12-C13  112.1